Computed reaction enthalpies from bond strengths (gas phase, 298.15 K, bond dissociation enthalpies in kcal/mol, from a machine-learned potential, ±0.4 kcal/mol)

C=CC(=O)OCCl + N (ammonia) → C=CC(N)=O + OCCl
Broken: C-O in C=CC(=O)OCCl 96.1, N-H in N (ammonia) 107.2
Formed: C-N in C=CC(N)=O 98.2, O-H in OCCl 105.2
ΔH = 203.3 - 203.4 = -0.1 kcal/mol

C=CC(=O)OCO + [H][H] (hydrogen) → C=CC(=O)OC + O (water)
Broken: C-O in C=CC(=O)OCO 100.3, H-H in [H][H] (hydrogen) 104.1
Formed: C-H in C=CC(=O)OC 99.1, O-H in O (water) 118.6
ΔH = 204.4 - 217.7 = -13.3 kcal/mol